Electron affinities of radicals, calculated (gas phase, 298.15 K, from a machine-learned potential, ±2 kJ/mol)

| radical | anion | electron affinity (kJ/mol) |
| --- | --- | --- |
| [CH2]S(=O)(=O)c1cncc(S)c1 | [CH2-]S(=O)(=O)c1cncc(S)c1 | 260 |
| CS(=O)(=O)c1cncc([S])c1 | CS(=O)(=O)c1cncc([S-])c1 | 303 |
| CSc1cncc(C([O])=O)c1 | CSc1cncc(C(=O)[O-])c1 | 379 |
| [CH2]C(=O)c1cncc(SC)c1 | [CH2-]C(=O)c1cncc(SC)c1 | 228 |